Electron affinities of radicals, computed (isolated molecules, 298.15 K, ±0.5 kcal/mol)

radical: anion, electron affinity (kcal/mol)
C=CC[N]C=CC(=O)OC: C=CC[N-]C=CC(=O)OC, 54.0
O=C1[CH]CCC1[N+](=O)[O-]: O=C1[CH-]CCC1[N+](=O)[O-], 55.3